**Conformers, computed (isolated molecules, atoms numbered as in the SMILES, hydrogens last, ±0.1 kcal/mol)**

CCCOC(=O)[C@H](O)C#N:

conformer: shape | relative energy (kcal/mol)
1: C1-C2-C3-O4 59°; C2-C3-O4-C5 83°; C3-O4-C5-O6 6°; O4-C5-C7-O8 -170°; C5-C7-O8-H19 -15°; hydrogen bond O8-H···O6 2.07 Å | 0.00
2: C1-C2-C3-O4 -64°; C2-C3-O4-C5 177°; C3-O4-C5-O6 3°; O4-C5-C7-O8 -172°; C5-C7-O8-H19 -13°; hydrogen bond O8-H···O6 2.06 Å | 0.17
3: C1-C2-C3-O4 178°; C2-C3-O4-C5 84°; C3-O4-C5-O6 5°; O4-C5-C7-O8 -169°; C5-C7-O8-H19 -16°; hydrogen bond O8-H···O6 2.08 Å | 0.33
4: C1-C2-C3-O4 64°; C2-C3-O4-C5 -178°; C3-O4-C5-O6 2°; O4-C5-C7-O8 -171°; C5-C7-O8-H19 -15°; hydrogen bond O8-H···O6 2.07 Å | 0.34
5: C1-C2-C3-O4 180°; C2-C3-O4-C5 -179°; C3-O4-C5-O6 3°; O4-C5-C7-O8 -171°; C5-C7-O8-H19 -16°; hydrogen bond O8-H···O6 2.07 Å | 0.46

CCCOC(=O)[C@H](O)C(C)=O:

1: C1-C2-C3-O4 -62°; C2-C3-O4-C5 174°; C3-O4-C5-O6 2°; O4-C5-C7-O8 -174°; C5-C7-O8-H20 -3°; hydrogen bond O8-H···O6 2.02 Å | 0.00
2: C1-C2-C3-O4 59°; C2-C3-O4-C5 83°; C3-O4-C5-O6 6°; O4-C5-C7-O8 -167°; C5-C7-O8-H20 -9°; hydrogen bond O8-H···O6 2.04 Å | 0.13
3: C1-C2-C3-O4 -60°; C2-C3-O4-C5 -84°; C3-O4-C5-O6 0°; O4-C5-C7-O8 28°; C5-C7-O8-H20 -105°; hydrogen bond O8-H···O11 2.01 Å | 0.19
4: C1-C2-C3-O4 178°; C2-C3-O4-C5 82°; C3-O4-C5-O6 3°; O4-C5-C7-O8 -173°; C5-C7-O8-H20 -4°; hydrogen bond O8-H···O6 2.02 Å | 0.49
5: C1-C2-C3-O4 65°; C2-C3-O4-C5 -104°; C3-O4-C5-O6 0°; O4-C5-C7-O8 -175°; C5-C7-O8-H20 -2°; hydrogen bond O8-H···O6 2.01 Å | 0.90

CCCOC(=O)[C@H](O)C1CC1:

1: C1-C2-C3-O4 58°; C2-C3-O4-C5 81°; C3-O4-C5-O6 4°; O4-C5-C7-O8 -174°; C5-C7-O8-H20 -4°; hydrogen bond O8-H···O6 2.03 Å | 0.00
2: C1-C2-C3-O4 -64°; C2-C3-O4-C5 178°; C3-O4-C5-O6 1°; O4-C5-C7-O8 -174°; C5-C7-O8-H20 -5°; hydrogen bond O8-H···O6 2.03 Å | 0.18
3: C1-C2-C3-O4 178°; C2-C3-O4-C5 83°; C3-O4-C5-O6 3°; O4-C5-C7-O8 -173°; C5-C7-O8-H20 -6°; hydrogen bond O8-H···O6 2.03 Å | 0.23
4: C1-C2-C3-O4 64°; C2-C3-O4-C5 179°; C3-O4-C5-O6 1°; O4-C5-C7-O8 -175°; C5-C7-O8-H20 -4°; hydrogen bond O8-H···O6 2.03 Å | 0.27
5: C1-C2-C3-O4 -177°; C2-C3-O4-C5 -84°; C3-O4-C5-O6 0°; O4-C5-C7-O8 -174°; C5-C7-O8-H20 -5°; hydrogen bond O8-H···O6 2.03 Å | 0.41

CCCOC(=O)[C@H](O)CC:

1: C1-C2-C3-O4 64°; C2-C3-O4-C5 -174°; C3-O4-C5-O6 0°; O4-C5-C7-O8 -178°; C5-C7-O8-H19 0°; hydrogen bond O8-H···O6 2.04 Å | 0.00
2: C1-C2-C3-O4 -179°; C2-C3-O4-C5 -176°; C3-O4-C5-O6 1°; O4-C5-C7-O8 -176°; C5-C7-O8-H19 -3°; hydrogen bond O8-H···O6 2.04 Å | 0.14
3: C1-C2-C3-O4 64°; C2-C3-O4-C5 -176°; C3-O4-C5-O6 1°; O4-C5-C7-O8 -171°; C5-C7-O8-H19 -8°; hydrogen bond O8-H···O6 2.05 Å | 0.24
4: C1-C2-C3-O4 64°; C2-C3-O4-C5 -106°; C3-O4-C5-O6 -1°; O4-C5-C7-O8 -175°; C5-C7-O8-H19 -4°; hydrogen bond O8-H···O6 2.03 Å | 0.69
5: C1-C2-C3-O4 -60°; C2-C3-O4-C5 -84°; C3-O4-C5-O6 0°; O4-C5-C7-O8 -159°; C5-C7-O8-H19 -21°; hydrogen bond O8-H···O6 2.09 Å | 1.59